## Bond strengths, calculated (isolated molecules, 298.15 K, machine-learned potential, ±1.8 kJ/mol)

### CSCC(N)CCl

bond: radicals formed | bond dissociation enthalpy (kJ/mol)
- C-S: methyl radical ([CH3]) + NC(C[S])CCl | 308
- C-S: C[S] + [CH2]C(N)CCl | 309
- C-C: [CH2]SC + N[CH]CCl | 308
- C-N: CSC[CH]CCl + amino radical ([NH2]) | 359
- C-C: CSC[CH]N + [CH2]Cl | 338
- C-Cl: [CH2]C(N)CSC + chlorine atom ([Cl]) | 358
- C-H: [CH2]SCC(N)CCl + hydrogen atom ([H]) | 392
- C-H: CS[CH]C(N)CCl + hydrogen atom ([H]) | 395
- C-H: CSC[C](N)CCl + hydrogen atom ([H]) | 362
- N-H: CSCC([NH])CCl + hydrogen atom ([H]) | 428
- C-H: CSCC(N)[CH]Cl + hydrogen atom ([H]) | 410

### CSCC(N)CF

- C-S: methyl radical ([CH3]) + NC(CF)C[S] | 309
- C-S: C[S] + [CH2]C(N)CF | 308
- C-C: [CH2]SC + N[CH]CF | 313
- C-N: CSC[CH]CF + amino radical ([NH2]) | 364
- C-C: CSC[CH]N + [CH2]F | 350
- C-F: [CH2]C(N)CSC + fluorine atom ([F]) | 474
- C-H: [CH2]SCC(N)CF + hydrogen atom ([H]) | 392
- C-H: CS[CH]C(N)CF + hydrogen atom ([H]) | 390
- C-H: CSC[C](N)CF + hydrogen atom ([H]) | 369
- N-H: CSCC([NH])CF + hydrogen atom ([H]) | 428
- C-H: CSCC(N)[CH]F + hydrogen atom ([H]) | 419